**Pair of linked rings of single atoms of O and Si, Si15O9, calculated**

Start (Å):
Si (3.03, 0.00, -0.08); O (2.65, 1.44, -0.05); Si (1.45, 2.60, -0.03); Si (-0.05, 2.85, 0.05); Si (-1.45, 2.56, -0.10); Si (-2.56, 1.41, 0.01); Si (-2.87, -0.01, -0.07); Si (-2.50, -1.55, 0.09); Si (-1.58, -2.59, -0.00); O (0.02, -2.94, 0.06); Si (1.45, -2.47, 0.13); O (2.54, -1.41, -0.13); Si (6.12, 0.14, -0.03); O (5.58, 0.06, 1.47); Si (4.51, 0.10, 2.50); Si (3.11, 0.08, 3.03); Si (1.55, -0.04, 2.70); Si (0.56, 0.04, 1.43); Si (0.21, 0.06, -0.06); O (0.58, -0.05, -1.54); O (1.56, 0.01, -2.65); O (3.17, -0.09, -3.02); O (4.50, 0.08, -2.60); O (5.64, -0.03, -1.43)

Relaxed: Si15O7 and O2
Energy released: 119.4 eV, ±2%

Relaxed positions (Å):
Si (3.93, -0.30, 0.19); O (2.93, 0.48, -0.82); Si (2.29, 1.40, -2.02); Si (0.17, 2.86, 0.64); Si (-1.76, 3.54, -0.60); Si (-2.11, 2.37, 1.48); Si (-2.53, 1.27, -0.64); Si (-2.73, 0.10, 1.50); Si (0.24, -2.79, -1.40); O (1.80, -2.49, -0.95); Si (3.34, -3.10, -0.92); O (4.19, -1.80, -0.39); Si (5.84, 1.31, 1.70); O (4.64, 0.89, 2.78); Si (3.38, -0.14, 2.44); Si (2.44, -1.42, 4.13); Si (1.11, -0.08, 3.02); Si (-0.40, 0.65, 1.44); Si (-0.40, 0.28, -0.92); O (-0.45, -1.31, -1.27); O (0.70, 0.95, -1.93); O (2.10, -1.17, -4.03); O (3.14, -1.79, -4.04); O (5.34, 0.53, 0.32)

* * *

**Star of single atoms of H, H20**

Start (Å):
H -0.34 2.69 0.07
H -0.75 1.67 -0.02
H -1.01 0.73 0.05
H -1.27 -0.32 0.06
H -1.64 -1.41 -0.08
H -2.07 -2.39 0.08
H -1.11 -2.08 0.00
H -0.24 -1.53 0.07
H 0.74 -0.73 -0.03
H 1.62 -0.28 -0.15
H 2.55 0.43 -0.02
H 3.37 1.05 -0.07
H 1.61 1.17 0.07
H 0.56 1.11 -0.10
H -1.64 1.05 -0.07
H -2.62 1.10 -0.00
H -2.57 0.34 -0.10
H 0.95 -2.15 -0.03
H 1.80 -2.82 -0.00
H 1.64 -1.25 -0.08

Relaxed: 10 H2
Energy released: 18.9 eV, ±2%

Relaxed positions (Å):
H (0.30, 4.85, -0.03); H (-0.32, 4.44, -0.02); H (-1.36, 1.70, 0.04); H (-3.01, -0.79, -0.04); H (-3.20, -1.51, -0.07); H (-2.49, -4.60, 0.34); H (-1.99, -4.10, 0.10); H (-0.39, -1.55, 0.25); H (0.31, -1.78, 0.17); H (2.99, -1.01, -0.34); H (5.21, 0.90, 0.02); H (5.39, 1.62, 0.07); H (2.28, 1.85, 0.04); H (1.65, 2.16, -0.19); H (-2.05, 1.94, -0.08); H (-5.19, 1.82, -0.09); H (-5.05, 1.09, -0.15); H (1.23, -4.47, 0.10); H (1.89, -4.56, -0.24); H (3.37, -1.63, -0.21)